Computed conformers of CC(C)(C)C(=O)/C=C/[C@H](O)C1CCC1 (isolated molecules, atoms numbered as in the SMILES, hydrogens last, ±0.4 kJ/mol)

conformer	shape	energy above the lowest (kJ/mol)
1	C1-C2-C5-O6 -119°; C2-C5-C7-C8 -178°; C7-C8-C9-O10 4°; C8-C9-O10-H27 -175°; C8-C9-C11-C12 -66°	0.0
2	C1-C2-C5-O6 -1°; C2-C5-C7-C8 -172°; C7-C8-C9-O10 14°; C8-C9-O10-H27 62°; C8-C9-C11-C12 175°	0.2
3	C1-C2-C5-O6 0°; C2-C5-C7-C8 -177°; C7-C8-C9-O10 6°; C8-C9-O10-H27 175°; C8-C9-C11-C12 173°	1.4
4	C1-C2-C5-O6 121°; C2-C5-C7-C8 171°; C7-C8-C9-O10 -4°; C8-C9-O10-H27 -62°; C8-C9-C11-C12 175°	2.9
5	C1-C2-C5-O6 0°; C2-C5-C7-C8 177°; C7-C8-C9-O10 -125°; C8-C9-O10-H27 54°; C8-C9-C11-C12 172°	3.4